Enthalpies of isomers, computed (isolated molecules, 298.15 K, machine-learned potential, ±0.2 kcal/mol):

C8H10BNO2:

isomer: enthalpy above the lowest of these (kcal/mol)
OB(O)[C@H]1C[C@H]1c1ccncc1: 1.7
OB(O)[C@H]1C[C@@H]1c1ccncc1: 0.0

C12H21Cl:

C[C@H]1CCC[C@@H]2CC[C@H](Cl)C[C@@H]2C1: 3.7
C[C@H]1CCC[C@H]2CC[C@@H](Cl)C[C@@H]2C1: 0.8
C[C@H]1CCC[C@@H]2CC[C@H](Cl)C[C@H]2C1: 0.4
C[C@H]1CCC[C@H]2CC[C@H](Cl)C[C@@H]2C1: 0.0

C8H16N2OS:

CS[C@H]1C[C@H](/C=N\O)CCCN1: 1.7
CS[C@H]1C[C@H](/C=N/O)CCCN1: 1.7
CS[C@H]1C[C@@H](/C=N\O)CCCN1: 0.0
CS[C@H]1C[C@@H](/C=N/O)CCCN1: 0.0

C6H7BrO2:

CC(=O)/C=C\C(=O)CBr: 2.3
CC(=O)/C=C/C(=O)CBr: 0.0